## Geometry, computed (gas phase, Å, at the energy minimum)

### COC(=O)[C@@H]1CC[C@H](C(F)(F)F)C[C@H]1C, C10H15F3O2

30
C10H15F3O2
H -0.6145 1.9484 1.0310
H 4.6147 0.8819 -0.5205
C 1.5107 0.3299 -1.1480
H 0.0593 0.1856 2.6417
H -0.8268 -0.0382 -2.2149
C 0.0790 -0.0133 1.5709
F -0.3519 -2.8861 1.7134
H -3.1038 0.5972 -1.5355
H -0.3592 -1.7005 -0.5898
H 3.8701 -0.7335 -0.6827
C -1.1788 -1.0177 -0.3625
H -2.4930 1.4791 -0.1422
C -2.2444 1.1446 -1.1491
F -1.4203 -1.8033 3.2376
H 0.9422 -0.6565 1.3775
C 0.2237 1.2902 0.7952
F -2.4907 -2.6663 1.5813
H 1.1318 1.8092 1.0927
H 3.9563 0.3371 -2.0894
C 0.2402 1.0385 -0.7162
C -1.3608 -2.0281 1.9162
C -1.1905 -0.7457 1.1414
O 1.5682 -0.6186 -1.8891
C -0.9987 0.2646 -1.1816
H -2.1064 2.0327 -1.7662
H -2.1050 -1.5100 -0.6603
O 2.6026 0.9091 -0.6211
H -2.0608 -0.1398 1.4062
C 3.8403 0.3027 -1.0096
H 0.2667 2.0068 -1.2261

Rotational constants (GHz): 0.920, 0.377, 0.330

### COC(=O)[C@@H]1CC[C@@H](C(F)(F)F)S[C@@H]2NCOC[C@@H]21, C11H16F3NO3S

35
C11H16F3NO3S
H 2.7218 1.0354 1.7167
H -1.8665 -1.2285 0.5380
H -0.8934 -0.9699 2.6047
H 1.3608 -0.3870 3.1326
O -1.7841 1.4473 -0.5322
H -1.9870 -0.4618 -2.0020
H 0.8914 -0.4207 -4.1566
H -0.4547 1.2349 -2.1744
F 3.4486 -1.3603 2.1840
O -0.5496 -1.4043 -3.1614
C 2.0769 0.2937 1.2386
H -3.3771 2.5525 1.1593
C 3.0037 -0.8847 1.0099
C -1.5452 0.8055 0.4626
H -1.7733 -2.2039 -1.7728
C -0.9686 -0.5961 0.4945
C -2.4499 2.5456 1.7256
H -2.6365 2.7500 2.7734
C -0.2529 -1.0063 -0.7967
F 4.0736 -0.5513 0.2910
F 2.4092 -1.9107 0.3826
H 0.2263 -1.9605 -0.5780
C 0.9318 0.0088 2.2096
H 0.2022 -1.9455 1.6550
H -0.7041 0.3757 -4.2220
H 0.4971 0.9767 2.4551
C -0.1871 -0.9339 1.7757
S 1.5989 1.1656 -0.2744
C 0.8464 -0.0765 -1.3696
O -1.8544 1.2417 1.6907
C 0.0054 -0.1543 -3.5826
H -1.7675 3.2782 1.3032
C -1.2479 -1.2651 -1.9402
H 1.6501 -0.7041 -1.7522
N 0.3557 0.7139 -2.4879

Rotational constants (GHz): 0.444, 0.323, 0.236

### COC(=O)[C@@H]1CC[C@@](C)(COC(N)=O)C1, C10H17NO4

32
C10H17NO4
H 0.6625 -1.5880 -1.5899
C 0.4774 0.5084 1.0156
H 2.1630 -2.5273 0.6536
H 0.6583 2.7188 -4.5830
C -0.4896 1.1300 0.0075
C 0.8424 -0.6809 -1.0097
H -1.5182 0.9146 0.2875
H -2.6609 -1.2728 4.4768
H -0.9390 3.4898 -4.3726
H 0.4155 3.8911 -3.2797
C -0.1537 0.4391 -1.3506
C 0.7261 -0.9136 0.5028
C 0.4317 1.4523 -2.2976
O -0.5302 2.0623 -3.0117
C -1.7597 -1.3330 2.6774
H 1.8776 -1.6733 2.1712
H -1.2902 -2.3121 4.4006
H 1.4293 1.0437 1.0042
C 1.9766 -1.5460 1.0937
C -0.0595 3.1091 -3.8666
H -1.3841 -1.4103 0.2918
H 2.8455 -0.9173 0.8997
H -0.2851 -2.8059 0.3428
H 0.0947 0.5349 2.0359
O -0.7202 -2.0084 2.1482
O 1.5994 1.7403 -2.3886
H 1.8509 -0.3341 -1.2368
H -1.0654 0.0545 -1.8029
O -2.5175 -0.6205 2.0635
N -1.8117 -1.5453 4.0206
C -0.4809 -1.8126 0.7458
H -0.3852 2.2126 -0.0493

Rotational constants (GHz): 1.299, 0.296, 0.262

### COC(=O)[C@@H]1CC[C@](C)(COC(N)=O)C1, C10H17NO4

32
C10H17NO4
O -2.6017 0.2308 0.8964
H 0.1238 -3.2110 -0.2548
H -2.1862 -2.3040 -1.3913
N 2.4103 2.0577 1.9988
H 2.9111 -0.5106 -0.9319
H -1.9852 2.7139 1.4133
O -1.9725 1.8851 -0.4800
H -0.0657 -0.7182 1.3508
H 0.4297 0.9738 -0.8434
H -3.5751 2.6123 0.6235
C 0.8758 -1.1685 -0.5681
C -2.5165 2.8072 0.4708
C 0.1588 0.0028 -1.2536
O 1.8667 0.0159 1.3347
H 0.1340 -2.6523 -1.9231
C 2.2850 -1.3855 -1.0999
H -1.8341 -1.8680 0.2680
H -1.8445 -0.0727 -2.0705
C -2.0424 0.6003 -0.1049
O 0.2169 1.5364 1.6831
H 1.2597 -1.9036 1.4184
C -1.4731 -1.7832 -0.7555
H -2.3672 3.7903 0.0385
C -0.0557 -2.3437 -0.8925
H 2.1582 2.9086 2.4632
C 0.9094 -0.9858 0.9470
H 0.4325 0.0063 -2.3097
H 2.2545 -1.5859 -2.1711
H 3.3091 1.6572 2.1894
H 2.7592 -2.2371 -0.6086
C 1.3834 1.2223 1.6823
C -1.3581 -0.2908 -1.1195

Rotational constants (GHz): 0.689, 0.608, 0.380

### COC(=O)[C@@H]1CC[C@H](C)[C@@]1(S)O[C@H]1CCNC[C@@H]1N(C)CSC, C16H30N2O3S2

53
C16H30N2O3S2
H -1.7664 3.4916 0.2826
C -1.1275 2.6286 0.1093
H -0.5834 2.7956 -0.8162
H 0.6546 1.0714 -0.6634
C -1.2360 0.1750 -0.0451
C 3.5939 -2.4813 0.6922
S 3.1144 0.2345 -1.0059
C -2.1436 -0.9421 -0.5825
H 3.2169 -0.4368 -2.1592
H 3.7714 -2.4747 -2.0836
H -2.3931 1.6550 2.0923
C 2.8502 -2.9335 -1.7249
H 0.4618 0.4596 -3.0464
N -2.5653 -0.7379 -1.9612
H 1.8524 2.1145 3.9713
H -0.3991 2.5593 0.9292
H 0.2510 1.5563 4.5352
H 3.6855 -3.4806 1.1144
H 3.9966 -0.6551 1.8133
O 0.6923 -0.9743 -0.8881
H -4.3437 2.0725 -1.3159
O 2.2188 1.5925 1.4332
H -0.8705 -0.1035 0.9577
H 3.1041 -1.8479 2.7529
O 0.9782 0.5216 2.9666
S -4.2300 2.6429 1.0143
H -5.8894 2.6517 -0.6638
H -3.0316 -1.0606 0.0364
H 1.6289 -3.0184 0.0110
H -0.9014 -1.5950 -2.8502
H 1.0695 -1.4165 1.6049
H 3.0164 -4.0099 -1.6877
H -3.0816 0.1342 -1.9998
C -5.0275 2.0174 -0.4729
C 1.9495 -0.9778 -0.2641
H -5.3643 0.9920 -0.3299
H -0.9169 1.4365 -2.5280
C -1.4099 -0.6292 -2.8491
C -0.0145 0.2708 -0.9720
H -1.5909 -1.8809 -0.5304
N -1.9768 1.4465 0.0161
H 2.0530 -2.7400 -2.4425
H 0.4034 2.5191 3.0394
H -3.3497 0.4469 1.2311
H 4.5456 -2.2300 0.2255
C 1.9043 -0.8002 1.2687
H -1.7655 -0.4460 -3.8626
C 0.8684 1.7657 3.6696
C 1.7251 0.5746 1.8489
C -2.8986 1.4312 1.1411
C 3.2288 -1.4252 1.7583
C -0.4330 0.4630 -2.4216
C 2.4751 -2.4232 -0.3484

Rotational constants (GHz): 0.348, 0.157, 0.125

### COC(=O)[C@@H]1CC[C@H](C)C[C@@]1(C)Br, C10H17BrO2

30
C10H17BrO2
C 0.5407 1.1590 -0.6898
H -2.2541 0.1106 1.9208
H -0.8067 -0.2290 -1.5317
H 0.1550 -0.1466 2.5175
C -1.5048 0.0272 1.1309
H -4.0483 0.4717 0.1439
H -1.1286 1.4426 -1.9981
O 0.6990 -1.7798 -0.4058
H 2.5607 1.2659 -1.4502
H 3.5651 -2.9304 1.5649
H 1.8726 -3.4170 1.2660
H -0.2188 1.4983 2.0302
C 1.2922 -1.0259 0.3263
C 1.5655 0.9903 -1.7958
H 2.9273 -3.0249 -0.1011
C 2.6956 -2.7895 0.9340
O 2.3484 -1.4053 1.0633
H -3.5811 1.0158 -1.4681
C -1.9298 0.8652 -0.0715
C 0.9499 0.4248 0.5967
C -0.8620 0.7978 -1.1586
H 1.5743 -0.0511 -2.1199
H -2.0214 1.9057 0.2540
H 1.8517 0.8922 0.9905
H -3.2156 -0.6320 -0.9523
H 1.3099 1.6162 -2.6484
C -3.2725 0.4058 -0.6190
H -1.4656 -1.0247 0.8342
C -0.1503 0.4707 1.6709
Br 0.5518 3.0964 -0.2337

Rotational constants (GHz): 0.776, 0.448, 0.350